# Enthalpies of homolysis (calculated, gas phase, 298.15 K, some bonds left out, from a machine-learned potential, ±2 kJ/mol)

## c1ccc2cc(CCc3cnnnc3)ccc2c1

bond: radicals formed; enthalpy of homolysis (kJ/mol)
C-C: [CH2]c1ccc2ccccc2c1 + [CH2]c1cnnnc1; 278.4
C-H: [CH](Cc1cnnnc1)c1ccc2ccccc2c1 + [H]; 371.9
C-H: [CH](Cc1ccc2ccccc2c1)c1cnnnc1 + [H]; 374.9
C-C: [CH2]Cc1ccc2ccccc2c1 + [c]1cnnnc1; 436.2
C-C: [c]1ccc2ccccc2c1 + [CH2]Cc1cnnnc1; 439.6
C-H: [c]1nnncc1CCc1ccc2ccccc2c1 + [H]; 445.9
C-H: [c]1cc2ccccc2cc1CCc1cnnnc1 + [H]; 471.0
C-H: [c]1ccc2ccc(CCc3cnnnc3)cc2c1 + [H]; 472.7
C-H: [c]1ccc2cc(CCc3cnnnc3)ccc2c1 + [H]; 472.7
C-H: [c]1cc(CCc2cnnnc2)cc2ccccc12 + [H]; 473.1
C-H: [c]1cccc2cc(CCc3cnnnc3)ccc12 + [H]; 473.5
C-H: [c]1c(CCc2cnnnc2)ccc2ccccc12 + [H]; 474.0
C-H: [c]1cccc2ccc(CCc3cnnnc3)cc12 + [H]; 474.6

## N#CCC(=S)OCCCl

C-O: N#CCC([O])=S + [CH2]CCl; 265.6
C-C: [CH2]C#N + S=[C]OCCCl; 333.5
C-Cl: [CH2]COC(=S)CC#N + [Cl]; 351.0
C-H: N#C[CH]C(=S)OCCCl + [H]; 356.5
C-C: [CH2]OC(=S)CC#N + [CH2]Cl; 367.0
C-O: N#CC[C]=S + [O]CCCl; 402.2
C-H: N#CCC(=S)O[CH]CCl + [H]; 406.3
C-H: N#CCC(=S)OC[CH]Cl + [H]; 408.4
C-C: [C]#N + [CH2]C(=S)OCCCl; 445.2

## O=C(O)CC(O)C(=O)CO

C-C: [CH2]C(=O)O + O=C([CH]O)CO; 290.3
C-H: O=C(O)CC(O)C(=O)[CH]O + [H]; 334.1
C-H: O=C(O)C[C](O)C(=O)CO + [H]; 341.2
C-C: O=C(O)C[CH]O + O=[C]CO; 344.2
C-C: O=[C]C(O)CC(=O)O + [CH2]O; 352.6
C-O: O=C(O)C[CH]C(=O)CO + [OH]; 372.4
C-O: [CH2]C(=O)C(O)CC(=O)O + [OH]; 373.3
C-C: O=[C]O + [CH2]C(O)C(=O)CO; 395.8
C-H: O=C(O)[CH]C(O)C(=O)CO + [H]; 404.0
O-H: [O]CC(=O)C(O)CC(=O)O + [H]; 450.7
O-H: [O]C(CC(=O)O)C(=O)CO + [H]; 451.8
C-O: O=[C]CC(O)C(=O)CO + [OH]; 465.0
O-H: [O]C(=O)CC(O)C(=O)CO + [H]; 470.0

## C=C(NC(C)=O)C1CO1

C-N: C=C([NH])C1CO1 + C[C]=O; 344.6
C-C: C=C(N[C]=O)C1CO1 + [CH3]; 369.1
N-H: C=C([N]C(C)=O)C1CO1 + [H]; 407.4
C-H: [CH2]C(=O)NC(=C)C1CO1 + [H]; 409.3
C-H: C=C(NC(C)=O)[C]1CO1 + [H]; 415.1
C-H: C=C(NC(C)=O)C1[CH]O1 + [H]; 437.1
C-C: C=[C]NC(C)=O + [CH]1CO1; 446.9
C-N: C=[C]C1CO1 + CC([NH])=O; 457.8
C-H: [CH]=C(NC(C)=O)C1CO1 + [H]; 474.0

## CS(=O)(=O)COc1cnc2ncnnc2c1Cl

C-O: [CH2]S(C)(=O)=O + [O]c1cnc2ncnnc2c1Cl; 270.4
C-S: C[S](=O)=O + [CH2]Oc1cnc2ncnnc2c1Cl; 278.5
C-S: [CH3] + O=[S](=O)COc1cnc2ncnnc2c1Cl; 303.1
C-Cl: CS(=O)(=O)COc1[c]c2nncnc2nc1 + [Cl]; 394.2
C-H: CS(=O)(=O)[CH]Oc1cnc2ncnnc2c1Cl + [H]; 411.4
C-O: CS(=O)(=O)C[O] + Clc1[c]cnc2ncnnc12; 426.5
C-H: CS(=O)(=O)COc1[c]nc2ncnnc2c1Cl + [H]; 436.2
C-H: [CH2]S(=O)(=O)COc1cnc2ncnnc2c1Cl + [H]; 440.0
C-H: CS(=O)(=O)COc1cnc2n[c]nnc2c1Cl + [H]; 463.0

## COOC(=O)CC(N)=O

O-O: C[O] + NC(=O)CC([O])=O; 161.9
C-O: [CH3] + NC(=O)CC(=O)O[O]; 321.0
C-O: CO[O] + NC(=O)C[C]=O; 329.1
C-C: [CH2]C(=O)OOC + N[C]=O; 352.5
C-H: COOC(=O)[CH]C(N)=O + [H]; 391.4
C-N: COOC(=O)C[C]=O + [NH2]; 425.8
N-H: COOC(=O)CC([NH])=O + [H]; 480.8

## O=CC(=O)C=O

C-C: [CH]=O + O=[C]C=O; 275.2
C-H: O=[C]C(=O)C=O + [H]; 331.3

## COc1ccc(CC#N)cc1

C-O: [CH3] + N#CCc1ccc([O])cc1; 275.1
C-H: COc1ccc([CH]C#N)cc1 + [H]; 339.9
C-C: COc1cc[c]cc1 + [CH2]C#N; 403.5
C-H: [CH2]Oc1ccc(CC#N)cc1 + [H]; 412.1
C-O: C[O] + N#CCc1cc[c]cc1; 428.2
C-C: [CH2]c1ccc(OC)cc1 + [C]#N; 450.5
C-H: COc1c[c]c(CC#N)cc1 + [H]; 471.3
C-H: COc1[c]cc(CC#N)cc1 + [H]; 475.1